# Vibrations (computed, isolated molecules, harmonic)

## CS[C@]1(C(C)(C)P(C)C)CCCC[C@@H]1N, C12H26NPS

Harmonic vibrations (cm^-1): 57, 80, 94, 102, 154, 171, 186, 191, 209, 215, 233, 237, 244, 264, 274, 292, 311, 315, 326, 338, 348, 364, 366, 380, 397, 427, 451, 490, 522, 562, 591, 666, 699, 719, 737, 774, 811, 839, 865, 872, 888, 904, 911, 928, 956, 958, 965, 972, 974, 990, 1002, 1027, 1057, 1088, 1106, 1124, 1145, 1166, 1172, 1190, 1204, 1238, 1259, 1286, 1311, 1317, 1332, 1344, 1350, 1367, 1375, 1379, 1387, 1400, 1413, 1418, 1467, 1471, 1472, 1480, 1484, 1490, 1494, 1498, 1501, 1508, 1511, 1518, 1520, 1527, 1681, 3020, 3027, 3032, 3033, 3035, 3037, 3041, 3050, 3054, 3060, 3077, 3094, 3096, 3097, 3108, 3111, 3112, 3121, 3123, 3128, 3136, 3137, 3139, 3150, 3468, 3552
Zero-point energy: 967 kJ/mol
Entropy at 298.15 K (vibrations below 60 cm^-1 counted as 60): 556.1 J/(mol K)
Rotational constants (GHz): 0.640, 0.416, 0.369

## CC(C)(C)COC(=O)[C@H](O)CO, C8H16O4

Harmonic vibrations (cm^-1): 34, 61, 70, 87, 116, 199, 207, 225, 248, 267, 280, 287, 330, 335, 373, 389, 412, 428, 459, 505, 574, 589, 644, 762, 819, 883, 921, 931, 953, 957, 966, 969, 1007, 1036, 1060, 1092, 1095, 1152, 1228, 1245, 1258, 1267, 1286, 1310, 1345, 1356, 1382, 1402, 1406, 1410, 1430, 1438, 1466, 1486, 1490, 1495, 1499, 1507, 1514, 1518, 1530, 1785, 3025, 3026, 3029, 3032, 3044, 3070, 3100, 3104, 3106, 3111, 3116, 3120, 3130, 3136, 3732, 3807
Zero-point energy: 637 kJ/mol
Entropy at 298.15 K (vibrations below 60 cm^-1 counted as 60): 485.5 J/(mol K)
Rotational constants (GHz): 1.671, 0.550, 0.500